Enthalpies of isomers, computed (isolated molecules, 298.15 K):

C13H16N2O (±1.1 kJ/mol)

isomer: enthalpy above the lowest of these (kJ/mol)
CCc1c(C#N)cc(/C=N\O)cc1C(C)C: 8.5
CCc1c(C#N)cc(/C=N/O)cc1C(C)C: 0.0

C17H18 (±1.1 kJ/mol)

C(=C/Cc1ccccc1)/CCc1ccccc1: 3.3
C(=C\Cc1ccccc1)/CCc1ccccc1: 0.0

C11H13NO2Si (±3 kJ/mol)

O=[N+]([O-])c1ccc(/C(=C/[SiH3])C2CC2)cc1: 494.5
O=[N+]([O-])c1ccc([C@H]2C[C@@H]2/C=C/[SiH3])cc1: 492.4
O=[N+]([O-])c1ccc(/C=C/[C@H]2C[C@@H]2[SiH3])cc1: 481.0
N#Cc1ccc(CC(=O)C[C@H](O)[SiH3])cc1: 159.2
CC(=O)O[C@H](C[SiH3])c1ccc(C#N)cc1: 89.6
CC(=O)C[SiH2]OCc1ccc(C#N)cc1: 13.0
Cc1ccc([C@H]2C(=O)NC(=O)[C@@H]2[SiH3])cc1: 1.4
O=C1NC(=O)[C@H](Cc2ccccc2)[C@H]1[SiH3]: 0.0

C9H15NO2 (±0.9 kJ/mol)

C#CCC/N=C(/CCOC)OC: 15.3
C#CCC/N=C(\CCOC)OC: 0.0